Conformers of O=CC[C@H](Cl)CO (calculated, isolated molecules, atoms numbered as in the SMILES, hydrogens last, ±0.1 kcal/mol)

conformer	shape	relative energy (kcal/mol)
1	O1-C2-C3-C4 4°; C2-C3-C4-Cl5 -168°; C3-C4-C6-O7 56°; C4-C6-O7-H14 65°	0.00
2	O1-C2-C3-C4 -13°; C2-C3-C4-Cl5 -73°; C3-C4-C6-O7 56°; C4-C6-O7-H14 63°	0.99
3	O1-C2-C3-C4 79°; C2-C3-C4-Cl5 71°; C3-C4-C6-O7 -51°; C4-C6-O7-H14 82°; hydrogen bond O7-H···O1 2.18 Å	1.08
4	O1-C2-C3-C4 4°; C2-C3-C4-Cl5 -156°; C3-C4-C6-O7 -49°; C4-C6-O7-H14 -51°; hydrogen bond O7-H···O1 2.26 Å	1.24
5	O1-C2-C3-C4 -9°; C2-C3-C4-Cl5 -177°; C3-C4-C6-O7 -89°; C4-C6-O7-H14 53°; hydrogen bond O7-H···O1 1.87 Å	1.94